Geometry, calculated (isolated molecules, Å, at the energy minimum):

ONc1cnnc([C@H](F)CC[C@@]2(O)CCCN2)c1, C11H17FN4O2:

35
ONc1cnnc([C@H](F)CC[C@@]2(O)CCCN2)c1
O -1.887 -2.704 4.753
N -2.642 -1.512 4.647
C -2.791 -1.096 3.322
C -3.834 -0.214 3.003
N -4.022 0.288 1.794
N -3.191 -0.042 0.805
C -2.184 -0.873 1.060
C -1.297 -1.140 -0.127
F -0.514 -2.264 0.139
C -0.389 0.031 -0.435
C 0.454 -0.210 -1.677
C 1.350 0.972 -2.016
O 0.549 2.148 -2.160
C 2.425 1.280 -0.975
C 3.519 1.925 -1.819
C 3.502 1.060 -3.074
N 2.075 0.746 -3.261
C -1.930 -1.443 2.305
H -1.146 -2.447 5.308
H -3.534 -1.691 5.088
H -4.548 0.101 3.754
H -1.920 -1.381 -0.988
H -1.012 0.914 -0.573
H 0.247 0.206 0.437
H -0.207 -0.390 -2.530
H 1.074 -1.098 -1.541
H 0.480 2.282 -3.109
H 2.786 0.347 -0.537
H 2.041 1.919 -0.184
H 3.240 2.949 -2.063
H 4.493 1.936 -1.335
H 3.904 1.571 -3.946
H 4.090 0.152 -2.909
H 1.931 -0.190 -3.608
H -1.114 -2.132 2.451

Rotational constants (GHz): 0.927, 0.158, 0.151

ONc1cnnc2c1CC[C@]1(C(F)F)CCCS[C@H]21, C12H15F2N3OS:

34
ONc1cnnc2c1CC[C@]1(C(F)F)CCCS[C@H]21
O 3.309 -3.531 1.848
N 2.349 -2.993 0.958
C 2.292 -1.596 1.017
C 3.339 -0.818 1.511
N 3.310 0.511 1.526
N 2.258 1.155 1.040
C 1.235 0.457 0.537
C 1.181 -0.937 0.502
C -0.014 -1.697 -0.002
C -1.050 -0.818 -0.702
C -1.228 0.547 -0.030
C -1.627 0.332 1.429
F -1.868 1.518 2.047
F -2.782 -0.390 1.499
C -2.339 1.368 -0.702
C -2.057 1.780 -2.142
C -0.809 2.638 -2.248
S 0.669 1.751 -1.710
C 0.119 1.292 -0.034
H 3.900 -4.016 1.266
H 1.463 -3.419 1.197
H 4.222 -1.276 1.925
H 0.321 -2.482 -0.684
H -0.477 -2.214 0.847
H -0.726 -0.640 -1.726
H -2.008 -1.336 -0.741
H -0.877 -0.192 2.020
H -2.501 2.272 -0.112
H -3.264 0.791 -0.658
H -2.914 2.351 -2.508
H -1.955 0.907 -2.790
H -0.609 2.929 -3.279
H -0.913 3.548 -1.655
H 0.048 2.210 0.552

Rotational constants (GHz): 0.555, 0.259, 0.223

ONc1cnnc2c1CC[C@]1(C(F)F)CCCS[C@@H]21, C12H15F2N3OS:

34
ONc1cnnc2c1CC[C@]1(C(F)F)CCCS[C@@H]21
O -0.434 5.236 -0.184
N -0.946 3.939 0.064
C 0.062 3.026 0.399
C 1.311 3.425 0.881
N 2.258 2.564 1.230
N 2.029 1.258 1.136
C 0.848 0.824 0.702
C -0.195 1.667 0.309
C -1.494 1.157 -0.245
C -1.655 -0.355 -0.119
C -0.368 -1.156 -0.349
C 0.141 -1.009 -1.778
F 0.462 0.277 -2.085
F -0.846 -1.374 -2.649
C -0.680 -2.644 -0.111
C 0.523 -3.581 -0.174
C 1.606 -3.193 0.820
S 2.265 -1.526 0.571
C 0.664 -0.677 0.689
H -0.899 5.781 0.456
H -1.435 3.660 -0.777
H 1.566 4.469 0.969
H -2.324 1.655 0.263
H -1.553 1.449 -1.298
H -1.991 -0.594 0.893
H -2.431 -0.703 -0.800
H 1.018 -1.615 -1.985
H -1.438 -2.962 -0.828
H -1.131 -2.722 0.883
H 0.945 -3.607 -1.180
H 0.184 -4.595 0.047
H 2.466 -3.857 0.743
H 1.224 -3.263 1.842
H 0.248 -0.954 1.666

Rotational constants (GHz): 0.642, 0.264, 0.215